# Reaction thermochemistry, computed (isolated molecules, 298.15 K, ±0.03 eV)

reaction	type	reaction enthalpy (eV)
CN(c1cccc(S)c1)c1ccc2c(S(C)(=O)=O)nccc2c1 + ClCl ⇌ CS(=O)(=O)c1nccc2cc(N(CCl)c3cccc(S)c3)ccc12 + Cl	chlorination of a saturated carbon	-1.375
CN(c1cccc(S)c1)c1ccc2c(S(C)(=O)=O)nccc2c1 + O[N+](=O)[O-] ⇌ CN(c1cccc(S)c1)c1ccc2c(S(C)(=O)=O)nc([N+](=O)[O-])cc2c1 + O	nitration of the aromatic ring with nitric acid	-1.269
CS(=O)(=O)N1CCC(C=O)C1 + C#N ⇌ CS(=O)(=O)N1CCC(C(O)C#N)C1	addition of hydrogen cyanide to the carbonyl group	-0.534
CS(=O)(=O)N1CCC(C=O)C1 + NO ⇌ CS(=O)(=O)N1CCC(C=NO)C1 + O	oxime formation	-0.513
C=C(C)C1C=CCCC1[Si](C)(C)C + [H][H] ⇌ C=C(C)C1CCCCC1[Si](C)(C)C	hydrogenation of the C=C bond	-1.215
C=C(C)C1C=CCCC1[Si](C)(C)C + C=CC=C ⇌ CC1(C2C=CCCC2[Si](C)(C)C)CC=CCC1	Diels-Alder reaction with 1,3-butadiene	-1.535